Distorted molecules: calculated positions (Å), relaxed positions (Å), forces (kJ/mol/Å, ±0.9) and work on the way back, half of force times distance (kJ/mol); atoms in the order of the SMILES, hydrogens last

C=CC/N=C(/C[S@](C)=O)OC:

C1: at (2.229, 1.686, -2.041); relaxed (2.193, 1.713, -2.188); force (343.7, 317.4, -555.8); work (38.9)
C2: at (1.058, 2.012, -2.240); relaxed (0.890, 1.963, -2.287); force (-1058.5, 28.1, 128.1); work (85.2)
C3: at (-0.129, 1.583, -1.297); relaxed (-0.154, 1.525, -1.305); force (283.9, -638.1, -288.9); work (16.1)
N4: at (0.408, 0.772, -0.137); relaxed (0.418, 0.775, -0.200); force (1069.2, 763.8, -1322.9); work (48.2)
C5: at (-0.324, 0.401, 0.590); relaxed (-0.392, 0.295, 0.653); force (-1250.6, -854.6, 1295.9); work (128.6)
C6: at (0.098, -0.523, 1.751); relaxed (0.166, -0.504, 1.792); force (-143.4, 14.3, 77.6); work (-3.1)
S7: at (0.290, -2.323, 1.551); relaxed (0.263, -2.306, 1.503); force (-198.0, 128.6, 13.3); work (3.4)
C8: at (1.185, -2.136, 0.072); relaxed (1.226, -2.270, -0.005); force (-117.9, -615.7, -146.3); work (44.5)
O9: at (-1.092, -2.790, 1.242); relaxed (-1.092, -2.786, 1.133); force (56.6, -59.1, -6.6); work (0.2)
O10: at (-1.711, 0.507, 0.497); relaxed (-1.723, 0.484, 0.533); force (15.1, 74.1, 13.3); work (-0.7)
C11: at (-2.583, -0.008, 1.566); relaxed (-2.616, -0.049, 1.514); force (-137.6, 310.9, -471.9); work (8.2)
H12: at (2.727, 1.153, -1.433); relaxed (2.586, 1.158, -1.350); force (264.7, -348.8, 459.0); work (-0.5)
H13: at (2.752, 2.128, -2.875); relaxed (2.881, 2.066, -2.942); force (135.3, -27.0, -1.9); work (9.6)
H14: at (0.476, 2.505, -3.049); relaxed (0.514, 2.524, -3.134); force (177.4, 15.4, -1.7); work (3.6)
H15: at (-0.651, 2.333, -0.987); relaxed (-0.688, 2.402, -0.926); force (-280.6, 456.8, 202.3); work (27.1)
H16: at (-0.981, 0.913, -1.901); relaxed (-0.913, 0.927, -1.822); force (229.4, 138.6, 129.4); work (13.9)
H17: at (1.051, -0.265, 1.997); relaxed (1.189, -0.180, 1.970); force (286.1, 97.3, 54.8); work (23.1)
H18: at (-0.449, -0.341, 2.686); relaxed (-0.408, -0.406, 2.711); force (-15.5, -30.7, -38.6); work (0.2)
H19: at (2.107, -1.783, 0.226); relaxed (2.179, -1.780, 0.182); force (317.2, 193.6, 50.2); work (10.6)
H20: at (0.639, -1.816, -0.756); relaxed (0.674, -1.743, -0.778); force (-85.1, 125.3, -91.9); work (4.1)
H21: at (1.415, -3.285, -0.275); relaxed (1.378, -3.311, -0.277); force (-50.8, 225.5, 95.3); work (-2.1)
H22: at (-2.538, -0.984, 1.480); relaxed (-2.480, -1.123, 1.618); force (102.4, -487.7, 90.4); work (43.1)
H23: at (-3.581, 0.090, 1.035); relaxed (-3.610, 0.163, 1.137); force (72.3, 95.1, 132.6); work (9.2)
H24: at (-2.393, 0.482, 2.451); relaxed (-2.482, 0.457, 2.469); force (-15.2, 77.0, 184.5); work (1.4)

Sum of the work: 512.9 kJ/mol. Energy above the relaxed shape: 492.0 kJ/mol

C=CC[C@H]1O[C@@H]1C1CC1:

C1: at (3.045, 2.311, 0.629); relaxed (3.096, 2.355, 0.639); force (337.7, 270.2, 251.0); work (15.8)
C2: at (2.002, 2.009, -0.059); relaxed (2.012, 2.011, -0.056); force (-361.5, 25.4, -154.9); work (-2.0)
C3: at (1.703, 0.604, -0.540); relaxed (1.731, 0.625, -0.550); force (303.3, 248.4, -204.6); work (7.9)
C4: at (0.535, 0.091, -0.001); relaxed (0.443, 0.092, 0.010); force (-588.0, -178.5, 173.4); work (27.9)
O5: at (-0.781, 0.701, -0.561); relaxed (-0.752, 0.648, -0.561); force (211.0, -207.0, 1.6); work (8.5)
C6: at (-0.405, -0.741, -0.822); relaxed (-0.468, -0.740, -0.774); force (-132.7, 180.9, 406.9); work (14.0)
C7: at (-1.373, -1.706, -0.152); relaxed (-1.414, -1.703, -0.147); force (-204.0, 222.8, -16.4); work (4.5)
C8: at (-2.937, -1.453, -0.371); relaxed (-2.890, -1.470, -0.299); force (343.0, -432.1, 412.4); work (26.6)
C9: at (-2.244, -1.276, 1.061); relaxed (-2.228, -1.279, 1.037); force (125.2, 398.0, -565.2); work (7.2)
H10: at (3.796, 1.554, 0.901); relaxed (3.862, 1.629, 0.877); force (-33.1, 28.4, -23.0); work (0.2)
H11: at (3.324, 3.395, 1.029); relaxed (3.246, 3.368, 0.980); force (-89.1, -233.5, -95.9); work (9.0)
H12: at (1.159, 2.752, -0.291); relaxed (1.258, 2.757, -0.281); force (145.0, -94.4, 31.7); work (7.1)
H13: at (2.546, -0.010, -0.280); relaxed (2.551, -0.042, -0.275); force (42.9, -45.6, 3.4); work (0.8)
H14: at (1.633, 0.663, -1.651); relaxed (1.650, 0.627, -1.639); force (1.8, -26.3, 61.9); work (0.9)
H15: at (0.419, -0.042, 1.127); relaxed (0.395, -0.003, 1.091); force (36.1, 23.4, -156.8); work (2.8)
H16: at (-0.130, -0.948, -1.786); relaxed (-0.177, -0.965, -1.797); force (52.3, -33.8, -226.4); work (0.3)
H17: at (-1.074, -2.713, -0.131); relaxed (-1.080, -2.732, -0.172); force (27.3, -107.6, -18.6); work (1.3)
H18: at (-3.524, -2.371, -0.442); relaxed (-3.530, -2.327, -0.438); force (11.4, 48.4, -16.5); work (1.0)
H19: at (-3.261, -0.631, -0.814); relaxed (-3.188, -0.575, -0.825); force (-106.9, 331.0, -186.7); work (6.4)
H20: at (-2.325, -1.982, 1.727); relaxed (-2.413, -2.013, 1.807); force (-80.8, -335.4, 340.7); work (22.4)
H21: at (-2.049, -0.236, 1.385); relaxed (-2.106, -0.261, 1.375); force (-41.0, -82.7, -18.0); work (2.3)

Sum of the work: 165.0 kJ/mol. Energy above the relaxed shape: 163.1 kJ/mol

C=CCC(=O)O[C@H](C)COC(C)=O:

C1: at (2.729, 2.056, 1.258); relaxed (2.729, 2.056, 1.258); force (-3.1, 1.5, -1.8); work (0.0)
C2: at (2.312, 1.631, 0.068); relaxed (2.312, 1.631, 0.068); force (15.4, -1.1, 12.2); work (0.0)
C3: at (1.125, 2.203, -0.655); relaxed (1.125, 2.203, -0.655); force (57.9, 126.0, 66.6); work (0.0)
C4: at (0.096, 1.195, -0.768); relaxed (0.096, 1.118, -0.860); force (-22.3, -543.9, -639.7); work (50.4)
O5: at (0.094, 0.352, -1.790); relaxed (0.094, 0.352, -1.790); force (20.3, 334.1, 383.2); work (0.0)
O6: at (-0.789, 1.099, 0.151); relaxed (-0.789, 1.099, 0.151); force (-84.3, 75.4, 192.6); work (0.0)
C7: at (-1.756, 0.026, 0.158); relaxed (-1.756, 0.026, 0.158); force (-10.6, -25.8, -19.1); work (0.0)
C8: at (-3.032, 0.581, 0.745); relaxed (-3.032, 0.581, 0.745); force (3.7, 8.9, 1.9); work (0.0)
C9: at (-1.204, -1.100, 1.008); relaxed (-1.204, -1.100, 1.008); force (11.3, 0.8, -5.2); work (0.0)
O10: at (0.021, -1.601, 0.473); relaxed (0.021, -1.601, 0.473); force (-4.0, 0.7, 8.1); work (0.0)
C11: at (-0.116, -2.435, -0.583); relaxed (-0.116, -2.435, -0.583); force (4.1, 2.1, -7.5); work (0.0)
C12: at (1.213, -2.749, -1.192); relaxed (1.213, -2.749, -1.192); force (0.4, -1.6, -1.3); work (0.0)
O13: at (-1.181, -2.837, -0.971); relaxed (-1.181, -2.837, -0.971); force (-2.0, 1.1, 3.0); work (0.0)
H14: at (2.223, 2.861, 1.775); relaxed (2.223, 2.861, 1.775); force (1.2, -0.7, -0.2); work (0.0)
H15: at (3.587, 1.612, 1.740); relaxed (3.587, 1.612, 1.740); force (-0.2, -0.1, -0.2); work (0.0)
H16: at (2.827, 0.819, -0.431); relaxed (2.827, 0.819, -0.431); force (-3.4, -0.1, -2.8); work (0.0)
H17: at (0.694, 3.021, -0.083); relaxed (0.694, 3.021, -0.083); force (24.9, 27.7, 7.9); work (0.0)
H18: at (1.418, 2.554, -1.643); relaxed (1.418, 2.554, -1.643); force (-15.8, -14.7, 1.2); work (0.0)
H19: at (-1.899, -0.317, -0.863); relaxed (-1.899, -0.317, -0.863); force (7.1, 4.1, -2.4); work (0.0)
H20: at (-3.795, -0.195, 0.775); relaxed (-3.795, -0.195, 0.775); force (3.9, -0.1, -2.2); work (0.0)
H21: at (-3.400, 1.404, 0.137); relaxed (-3.400, 1.404, 0.137); force (0.1, -1.1, 0.5); work (0.0)
H22: at (-2.863, 0.946, 1.757); relaxed (-2.863, 0.946, 1.757); force (-0.7, -0.1, 0.6); work (0.0)
H23: at (-0.955, -0.730, 1.999); relaxed (-0.955, -0.730, 1.999); force (0.1, 0.0, 2.6); work (0.0)
H24: at (-1.938, -1.902, 1.076); relaxed (-1.938, -1.902, 1.076); force (-1.3, 4.6, -1.4); work (0.0)
H25: at (1.130, -3.640, -1.806); relaxed (1.130, -3.640, -1.806); force (-0.2, 0.7, 1.5); work (0.0)
H26: at (1.493, -1.902, -1.817); relaxed (1.493, -1.902, -1.817); force (-2.2, 1.7, 1.6); work (0.0)
H27: at (1.970, -2.876, -0.422); relaxed (1.970, -2.876, -0.422); force (-0.1, -0.1, -0.1); work (0.0)

Sum of the work: 50.4 kJ/mol. Energy above the relaxed shape: 54.5 kJ/mol

O=C(CC(F)F)/N=C\Cl:

O1: at (1.197, -0.679, -1.252); relaxed (1.197, -0.679, -1.252); force (3.9, -1.9, -0.4); work (0.0)
C2: at (0.847, -0.147, -0.234); relaxed (0.847, -0.147, -0.234); force (-2.7, 38.9, -5.6); work (0.0)
C3: at (-0.362, -0.555, 0.570); relaxed (-0.362, -0.555, 0.570); force (4.0, 2.5, 6.1); work (0.0)
C4: at (-1.286, -1.435, -0.227); relaxed (-1.286, -1.435, -0.227); force (-1.7, -1.4, -3.3); work (0.0)
F5: at (-2.239, -1.944, 0.600); relaxed (-2.239, -1.944, 0.600); force (1.8, 1.3, -0.9); work (0.0)
F6: at (-1.925, -0.693, -1.165); relaxed (-1.925, -0.693, -1.165); force (0.6, -1.1, 2.0); work (0.0)
N7: at (1.623, 0.857, 0.388); relaxed (1.623, 0.857, 0.388); force (33.6, 282.6, 2.1); work (0.0)
C8: at (1.521, 2.133, 0.153); relaxed (1.473, 2.071, 0.116); force (-301.9, -592.0, -211.8); work (29.5)
Cl9: at (0.310, 2.703, -1.011); relaxed (0.310, 2.703, -1.011); force (55.4, 14.7, 49.2); work (0.0)
H10: at (-0.907, 0.326, 0.909); relaxed (-0.907, 0.326, 0.909); force (0.3, -0.1, -0.4); work (0.0)
H11: at (-0.017, -1.092, 1.455); relaxed (-0.017, -1.092, 1.455); force (-1.4, -0.4, -0.5); work (0.0)
H12: at (-0.785, -2.258, -0.729); relaxed (-0.785, -2.258, -0.729); force (-0.6, 0.0, 0.3); work (0.0)
H13: at (2.071, 2.843, 0.580); relaxed (2.071, 2.843, 0.580); force (208.9, 256.7, 163.2); work (0.0)

Sum of the work: 29.5 kJ/mol. Energy above the relaxed shape: 28.4 kJ/mol

O=C1[C@@H](Cl)CC[C@H]1c1ccc(F)cc1:

O1: at (1.144, -0.048, 2.393); relaxed (1.127, -0.068, 2.397); force (-124.0, 114.7, -128.9); work (-0.4)
C2: at (0.449, 0.702, 1.693); relaxed (0.464, 0.674, 1.724); force (173.5, -286.3, 186.1); work (8.2)
C3: at (0.520, 2.171, 1.804); relaxed (0.507, 2.204, 1.793); force (-65.4, 159.7, -27.8); work (3.2)
Cl4: at (1.914, 2.689, 0.799); relaxed (1.916, 2.707, 0.800); force (6.3, 3.2, 7.4); work (0.0)
C5: at (-0.786, 2.626, 1.137); relaxed (-0.788, 2.636, 1.132); force (-7.4, 39.9, -11.1); work (0.2)
C6: at (-1.020, 1.594, 0.034); relaxed (-1.001, 1.591, 0.031); force (148.9, -29.2, -6.7); work (1.5)
C7: at (-0.594, 0.250, 0.698); relaxed (-0.591, 0.266, 0.689); force (-19.2, 72.7, -104.4); work (1.0)
C8: at (-0.161, -0.821, -0.293); relaxed (-0.142, -0.824, -0.242); force (-40.5, 111.5, 177.8); work (4.0)
C9: at (-0.910, -1.961, -0.420); relaxed (-0.899, -1.980, -0.406); force (-32.9, -107.8, -63.3); work (0.4)
C10: at (-0.509, -2.963, -1.334); relaxed (-0.500, -2.982, -1.287); force (-298.6, -18.0, 253.1); work (4.8)
C11: at (0.624, -2.792, -1.963); relaxed (0.671, -2.803, -1.995); force (375.9, -68.0, -343.5); work (14.7)
F12: at (1.099, -3.750, -2.867); relaxed (1.066, -3.762, -2.848); force (-76.7, 62.9, 101.1); work (1.8)
C13: at (1.437, -1.682, -1.870); relaxed (1.454, -1.671, -1.855); force (64.6, 182.3, 104.6); work (2.3)
C14: at (1.031, -0.657, -0.967); relaxed (1.040, -0.683, -0.972); force (103.7, -134.5, -169.6); work (2.6)
H15: at (0.677, 2.540, 2.822); relaxed (0.685, 2.571, 2.797); force (7.0, -20.9, -33.5); work (0.1)
H16: at (-0.782, 3.657, 0.765); relaxed (-0.751, 3.658, 0.765); force (23.4, -23.6, 13.3); work (0.4)
H17: at (-1.592, 2.568, 1.868); relaxed (-1.587, 2.565, 1.875); force (-2.9, -10.4, 17.9); work (0.1)
H18: at (-0.335, 1.788, -0.819); relaxed (-0.343, 1.801, -0.812); force (-46.0, -2.9, 43.4); work (0.3)
H19: at (-2.019, 1.565, -0.323); relaxed (-2.023, 1.569, -0.340); force (-82.3, 2.7, -31.6); work (0.4)
H20: at (-1.448, -0.086, 1.275); relaxed (-1.433, -0.105, 1.284); force (-13.1, -31.1, 26.0); work (0.3)
H21: at (-1.808, -2.156, 0.174); relaxed (-1.812, -2.106, 0.160); force (33.8, 33.9, -19.6); work (0.9)
H22: at (-1.085, -3.871, -1.372); relaxed (-1.080, -3.882, -1.422); force (3.1, -14.5, -32.7); work (0.9)
H23: at (2.410, -1.587, -2.399); relaxed (2.368, -1.578, -2.422); force (-101.7, -32.2, 34.0); work (1.6)
H24: at (1.689, 0.198, -0.833); relaxed (1.649, 0.202, -0.845); force (-29.5, -4.1, 7.9); work (0.5)

Sum of the work: 50.1 kJ/mol. Energy above the relaxed shape: 49.9 kJ/mol